## Conformers (calculated, gas phase, atoms numbered as in the SMILES, hydrogens last, ±0.004 eV)

### NCNNc1cnno1

conformer: shape | relative energy (eV)
1: H10-N1-C2-N3 149°; N1-C2-N3-N4 -51°; C2-N3-N4-C5 -96°; N3-N4-C5-C6 -21° | 0.000
2: H10-N1-C2-N3 -136°; N1-C2-N3-N4 56°; C2-N3-N4-C5 158°; N3-N4-C5-C6 -17° | 0.060
3: H10-N1-C2-N3 68°; N1-C2-N3-N4 -72°; C2-N3-N4-C5 102°; N3-N4-C5-C6 20° | 0.085
4: H10-N1-C2-N3 64°; N1-C2-N3-N4 -71°; C2-N3-N4-C5 142°; N3-N4-C5-C6 -16° | 0.089
5: H10-N1-C2-N3 58°; N1-C2-N3-N4 58°; C2-N3-N4-C5 144°; N3-N4-C5-C6 -16° | 0.099

### C=C(C)c1cccc(/C=C/F)c1

1: C1-C2-C4-C5 -150°; C7-C8-C9-C10 21° | 0.000
2: C1-C2-C4-C5 -29°; C7-C8-C9-C10 158° | 0.000
3: C1-C2-C4-C5 -148°; C7-C8-C9-C10 -158° | 0.002
4: C1-C2-C4-C5 -28°; C7-C8-C9-C10 -19° | 0.003

### C=C(C)c1cccc(/C=C\F)c1

1: C1-C2-C4-C5 -27°; C7-C8-C9-C10 -180° | 0.000
2: C1-C2-C4-C5 149°; C7-C8-C9-C10 -1° | 0.003
3: C1-C2-C4-C5 -29°; C7-C8-C9-C10 3° | 0.005
4: C1-C2-C4-C5 153°; C7-C8-C9-C10 -175° | 0.006

### N#CC/C=C/C=C\N

1: C2-C3-C4-C5 1°; C4-C5-C6-C7 -180°; C6-C7-N8-H15 -20° | 0.000
2: C2-C3-C4-C5 -120°; C4-C5-C6-C7 -177°; C6-C7-N8-H15 23° | 0.052
3: C2-C3-C4-C5 -123°; C4-C5-C6-C7 -30°; C6-C7-N8-H15 -22° | 0.079
4: C2-C3-C4-C5 -3°; C4-C5-C6-C7 -29°; C6-C7-N8-H15 -155° | 0.082
5: C2-C3-C4-C5 121°; C4-C5-C6-C7 -27°; C6-C7-N8-H15 -22° | 0.107

### CCOc1cc(F)cn1CN

1: C1-C2-O3-C4 -178°; C2-O3-C4-C5 -5°; C8-N9-C10-N11 -93°; N9-C10-N11-H21 -62° | 0.000
2: C1-C2-O3-C4 -76°; C2-O3-C4-C5 -10°; C8-N9-C10-N11 -93°; N9-C10-N11-H21 -63° | 0.036
3: C1-C2-O3-C4 80°; C2-O3-C4-C5 0°; C8-N9-C10-N11 -96°; N9-C10-N11-H21 -63° | 0.042
4: C1-C2-O3-C4 -180°; C2-O3-C4-C5 -3°; C8-N9-C10-N11 -88°; N9-C10-N11-H21 170° | 0.119
5: C1-C2-O3-C4 -179°; C2-O3-C4-C5 -3°; C8-N9-C10-N11 -80°; N9-C10-N11-H21 -71° | 0.119

### CN(C)[C@]1(Cl)CCCC[C@H](B(O)O)C1

1: C1-N2-C4-Cl5 -71°; C9-C10-B11-O12 -6°; C10-B11-O12-H30 179°; C10-B11-O13-H31 -2° | 0.000
2: C1-N2-C4-Cl5 -65°; C9-C10-B11-O12 -109°; C10-B11-O12-H30 -2°; C10-B11-O13-H31 -178° | 0.089
3: C1-N2-C4-Cl5 -68°; C9-C10-B11-O12 -7°; C10-B11-O12-H30 0°; C10-B11-O13-H31 -2° | 0.093
4: C1-N2-C4-Cl5 163°; C9-C10-B11-O12 -131°; C10-B11-O12-H30 -178°; C10-B11-O13-H31 178° | 0.420